## Conformers (calculated, gas phase, atoms numbered as in the SMILES, hydrogens last, machine-learned potential, ±0.1 kcal/mol)

### CP(C)C/C(O)=C\c1ccncc1

conformer	shape	energy above the lowest (kcal/mol)
1	C1-P2-C4-C5 178°; P2-C4-C5-O6 53°; C4-C5-O6-H22 -18°; C5-C7-C8-C9 -42°	0.00
2	C1-P2-C4-C5 -75°; P2-C4-C5-O6 -56°; C4-C5-O6-H22 18°; C5-C7-C8-C9 -138°	0.03
3	C1-P2-C4-C5 -58°; P2-C4-C5-O6 -84°; C4-C5-O6-H22 180°; C5-C7-C8-C9 -137°	0.72

### CS(=O)(=O)/C=C(/O)CC#N

conformer	shape	energy above the lowest (kcal/mol)
1	C1-S2-C5-C6 -95°; C5-C6-O7-H15 0°; C5-C6-C8-C9 74°	0.00
2	C1-S2-C5-C6 -116°; C5-C6-O7-H15 -170°; C5-C6-C8-C9 156°	0.74
3	C1-S2-C5-C6 -105°; C5-C6-O7-H15 4°; C5-C6-C8-C9 -122°	1.71

### CS(=O)(=O)/C=C(\O)CC#N

conformer	shape	energy above the lowest (kcal/mol)
1	C1-S2-C5-C6 -114°; C5-C6-O7-H15 -2°; C5-C6-C8-C9 -6°; hydrogen bond O7-H···O3 1.72 Å	0.00
2	C1-S2-C5-C6 -109°; C5-C6-O7-H15 -2°; C5-C6-C8-C9 -112°; hydrogen bond O7-H···O4 1.74 Å	1.57
3	C1-S2-C5-C6 -111°; C5-C6-O7-H15 -4°; C5-C6-C8-C9 116°; hydrogen bond O7-H···O4 1.74 Å	2.21

### CS(=O)(=O)/C=C(/O)CC(F)(F)F

conformer	shape	energy above the lowest (kcal/mol)
1	C1-S2-C5-C6 100°; C5-C6-O7-H17 1°; C5-C6-C8-C9 -97°; C6-C8-C9-F10 61°	0.00
2	C1-S2-C5-C6 98°; C5-C6-O7-H17 170°; C5-C6-C8-C9 -113°; C6-C8-C9-F10 179°	0.40
3	C1-S2-C5-C6 103°; C5-C6-O7-H17 171°; C5-C6-C8-C9 -115°; C6-C8-C9-F10 178°	0.43
4	C1-S2-C5-C6 -111°; C5-C6-O7-H17 168°; C5-C6-C8-C9 -121°; C6-C8-C9-F10 57°	1.19

### CS(=O)(=O)/C=C(\O)CC1CCC1

conformer	shape	energy above the lowest (kcal/mol)
1	C1-S2-C5-C6 108°; C5-C6-O7-H17 3°; C5-C6-C8-C9 -114°; C6-C8-C9-C10 67°; hydrogen bond O7-H···O3 1.74 Å	0.00
2	C1-S2-C5-C6 -108°; C5-C6-O7-H17 -3°; C5-C6-C8-C9 -112°; C6-C8-C9-C10 173°; hydrogen bond O7-H···O3 1.74 Å	0.02
3	C1-S2-C5-C6 109°; C5-C6-O7-H17 4°; C5-C6-C8-C9 -3°; C6-C8-C9-C10 -174°; hydrogen bond O7-H···O3 1.74 Å	0.52
4	C1-S2-C5-C6 108°; C5-C6-O7-H17 3°; C5-C6-C8-C9 110°; C6-C8-C9-C10 175°; hydrogen bond O7-H···O4 1.74 Å	0.62
5	C1-S2-C5-C6 108°; C5-C6-O7-H17 4°; C5-C6-C8-C9 -115°; C6-C8-C9-C10 170°; hydrogen bond O7-H···O4 1.74 Å	0.75

### CS(=O)(=O)/C=C(/O)CCC#N

conformer	shape	energy above the lowest (kcal/mol)
1	C1-S2-C5-C6 -104°; C5-C6-O7-H16 -1°; C5-C6-C8-C9 114°; C6-C8-C9-C10 -62°	0.00
2	C1-S2-C5-C6 -99°; C5-C6-O7-H16 164°; C5-C6-C8-C9 -97°; C6-C8-C9-C10 -64°	1.52
3	C1-S2-C5-C6 -91°; C5-C6-O7-H16 3°; C5-C6-C8-C9 -96°; C6-C8-C9-C10 -172°	1.53
4	C1-S2-C5-C6 -134°; C5-C6-O7-H16 -165°; C5-C6-C8-C9 95°; C6-C8-C9-C10 62°	2.48
5	C1-S2-C5-C6 96°; C5-C6-O7-H16 -1°; C5-C6-C8-C9 -114°; C6-C8-C9-C10 -177°	3.17